Conformers (calculated, gas phase, atoms numbered as in the SMILES, hydrogens last, machine-learned potential, ±0.4 kJ/mol):

**CC(=O)[C@@H]1CCC[C@@H](C)[C@@]1(NN)S(C)(=O)=O**

conformer: shape | relative energy (kJ/mol)
- 1: C1-C2-C4-C5 -119°; C8-C10-N11-N12 27°; C10-N11-N12-H32 -49°; C8-C10-S13-C14 -159°; C2 on C4 equatorial; C9 on C8 axial; N11 on C10 axial; S13 on C10 equatorial; hydrogen bond N11-H···O3 2.25 Å | 0.00
- 2: C1-C2-C4-C5 48°; C8-C10-N11-N12 177°; C10-N11-N12-H32 90°; C8-C10-S13-C14 -85°; C2 on C4 axial; C9 on C8 equatorial; N11 on C10 equatorial; S13 on C10 axial; hydrogen bond N12-H···O3 2.16 Å; hydrogen bond N12-H···O15 2.19 Å | 12.46
- 3: C1-C2-C4-C5 31°; C8-C10-N11-N12 -48°; C10-N11-N12-H32 -104°; C8-C10-S13-C14 -67°; C2 on C4 axial; C9 on C8 equatorial; N11 on C10 equatorial; S13 on C10 axial; hydrogen bond N12-H···O3 2.23 Å | 14.66
- 4: C1-C2-C4-C5 63°; C8-C10-N11-N12 62°; C10-N11-N12-H32 -27°; C8-C10-S13-C14 85°; C2 on C4 equatorial; C9 on C8 axial; N11 on C10 axial; S13 on C10 equatorial | 18.59
- 5: C1-C2-C4-C5 -114°; C8-C10-N11-N12 -65°; C10-N11-N12-H32 -47°; C8-C10-S13-C14 -54°; C2 on C4 equatorial; C9 on C8 axial; N11 on C10 axial; S13 on C10 equatorial; hydrogen bond N11-H···O16 2.24 Å | 18.75

**CC(=O)[C@@H]1CCC[C@@H](C)[C@]1(NN)S(C)(=O)=O**

- 1: C1-C2-C4-C5 19°; C8-C10-N11-N12 -66°; C10-N11-N12-H32 146°; C8-C10-S13-C14 35°; C2 on C4 equatorial; C9 on C8 axial; N11 on C10 equatorial; S13 on C10 axial; hydrogen bond N11-H···O3 2.03 Å | 0.00
- 2: C1-C2-C4-C5 -102°; C8-C10-N11-N12 -180°; C10-N11-N12-H32 -96°; C8-C10-S13-C14 90°; C2 on C4 axial; C9 on C8 equatorial; N11 on C10 axial; S13 on C10 equatorial; hydrogen bond N12-H···O15 2.26 Å | 7.86
- 3: C1-C2-C4-C5 22°; C8-C10-N11-N12 81°; C10-N11-N12-H32 -150°; C8-C10-S13-C14 54°; C2 on C4 equatorial; C9 on C8 axial; N11 on C10 equatorial; S13 on C10 axial; hydrogen bond N11-H···O16 2.17 Å; hydrogen bond N12-H···O3 2.15 Å | 9.10
- 4: C1-C2-C4-C5 -16°; C8-C10-N11-N12 -54°; C10-N11-N12-H32 -109°; C8-C10-S13-C14 133°; C2 on C4 equatorial; C9 on C8 axial; N11 on C10 equatorial; S13 on C10 axial; hydrogen bond N11-H···O3 1.98 Å | 12.15
- 5: C1-C2-C4-C5 -94°; C8-C10-N11-N12 62°; C10-N11-N12-H32 -94°; C8-C10-S13-C14 -29°; C2 on C4 axial; C9 on C8 equatorial; N11 on C10 axial; S13 on C10 equatorial; hydrogen bond N11-H···O15 2.13 Å | 19.79

**CC(=O)[C@@H]1CCC[C@@H](C=O)CC1**

- 1: C1-C2-C4-C5 -178°; C7-C8-C9-O10 127° | 0.00
- 2: C1-C2-C4-C5 -88°; C7-C8-C9-O10 125° | 0.18
- 3: C1-C2-C4-C5 -87°; C7-C8-C9-O10 121° | 0.87
- 4: C1-C2-C4-C5 -84°; C7-C8-C9-O10 1° | 1.45
- 5: C1-C2-C4-C5 -168°; C7-C8-C9-O10 125° | 2.44

**CC(=O)[C@@H]1CCC[C@H](C=O)CC1**

- 1: C1-C2-C4-C5 -58°; C7-C8-C9-O10 -2° | 0.00
- 2: C1-C2-C4-C5 -85°; C7-C8-C9-O10 0° | 1.41
- 3: C1-C2-C4-C5 -155°; C7-C8-C9-O10 -126° | 1.47
- 4: C1-C2-C4-C5 -175°; C7-C8-C9-O10 -143° | 2.65
- 5: C1-C2-C4-C5 -52°; C7-C8-C9-O10 3° | 4.49

**CC(=O)[C@@H]1CCC[C@@H](F)[C@H]1N(C=O)S(=O)(=O)[C@@H]1CCC[C@@H]2CC[C@H]21**

- 1: C1-C2-C4-C5 -91°; C8-C10-N11-C12 94°; C10-N11-C12-O13 4°; C10-N11-S14-O15 161°; N11-S14-C17-C18 -67°; C2 on C4 equatorial; F9 on C8 axial; N11 on C10 equatorial; S14 on C17 equatorial; C22 on C21 equatorial; C23 on C24 equatorial | 0.00
- 2: C1-C2-C4-C5 -87°; C8-C10-N11-C12 97°; C10-N11-C12-O13 1°; C10-N11-S14-O15 165°; N11-S14-C17-C18 -146°; C2 on C4 equatorial; F9 on C8 axial; N11 on C10 equatorial; S14 on C17 equatorial; C22 on C21 equatorial; C23 on C24 equatorial | 10.45
- 3: C1-C2-C4-C5 28°; C8-C10-N11-C12 -150°; C10-N11-C12-O13 1°; C10-N11-S14-O15 -43°; N11-S14-C17-C18 -139°; C2 on C4 equatorial; F9 on C8 axial; N11 on C10 equatorial; S14 on C17 equatorial; C22 on C21 equatorial; C23 on C24 equatorial | 30.00

**CC(=O)[C@@H]1CCC[C@@H](/N=N/c2nnon2)[C@@H]1C#N**

- 1: C1-C2-C4-C5 -93°; C7-C8-N9-N10 -105°; N9-N10-C11-N12 4°; C2 on C4 axial; N9 on C8 equatorial; C17 on C16 equatorial | 0.00
- 2: C1-C2-C4-C5 -94°; C7-C8-N9-N10 110°; N9-N10-C11-N12 -5°; C2 on C4 axial; N9 on C8 equatorial; C17 on C16 equatorial | 1.41
- 3: C1-C2-C4-C5 -72°; C7-C8-N9-N10 110°; N9-N10-C11-N12 -3°; C2 on C4 axial; N9 on C8 equatorial; C17 on C16 equatorial | 3.86